Calculated bonds broken and formed (isolated molecules, 298.15 K, bond dissociation enthalpies in kJ/mol, from a machine-learned potential, ±2 kJ/mol):

CCC(=O)C=CCC#N + F → CCC(=O)F + C=CCC#N: ΔH -3.3 kJ/mol
  broken: C-C in CCC(=O)C=CCC#N 406.8, F-H in F 570.3
  formed: C-F in CCC(=O)F 510.1, C-H in C=CCC#N 470.3